Reaction enthalpies from bond strengths, computed (isolated molecules, 298.15 K, bond dissociation enthalpies in kJ/mol, from a machine-learned potential, ±2 kJ/mol)

NCCOCOCOc1ccccc1 + hydrogen peroxide (OO) → NCCOCOCO + hydroperoxybenzene (OOc1ccccc1): ΔH -10.7 kJ/mol
  broken: C-O in NCCOCOCOc1ccccc1 285.9, O-O in hydrogen peroxide (OO) 209.5
  formed: C-O in NCCOCOCO 411.2, O-O in hydroperoxybenzene (OOc1ccccc1) 94.9

C=CCCC(=O)OO[N+](=O)[O-] + chlorine (ClCl) → C=CC(Cl)CC(=O)OO[N+](=O)[O-] + hydrogen chloride (Cl): ΔH -120.7 kJ/mol
  broken: C-H in C=CCCC(=O)OO[N+](=O)[O-] 362.7, Cl-Cl in chlorine (ClCl) 242.0
  formed: C-Cl in C=CC(Cl)CC(=O)OO[N+](=O)[O-] 294.3, H-Cl in hydrogen chloride (Cl) 431.1

BrCCCC1CC1 + bromine (BrBr) → BrCCBr + BrCC1CC1: ΔH -26.2 kJ/mol
  broken: C-C in BrCCCC1CC1 355.6, Br-Br in bromine (BrBr) 192.5
  formed: C-Br in BrCCBr 286.6, C-Br in BrCC1CC1 287.7